Proton affinities of Oc1ccoc1 (calculated, isolated molecules, 298.15 K, ±0.4 kcal/mol)

| ion formed | atom | proton affinity (kcal/mol) |
| --- | --- | --- |
| [OH2+]c1ccoc1 | O | 172.4 |